## Computed enthalpies of homolysis (gas phase, 298.15 K, ±0.6 kcal/mol)

### CC(=O)NCC=CC(=O)CC(C)(C)C

| bond | radicals formed | enthalpy of homolysis (kcal/mol) |
| --- | --- | --- |
| N-H | CC(=O)[N]CC=CC(=O)CC(C)(C)C + hydrogen atom, [H] | 108.7 |
| C-H | CC(=O)NCC=[C]C(=O)CC(C)(C)C + hydrogen atom, [H] | 108.5 |
| C-H | CC(=O)NC[C]=CC(=O)CC(C)(C)C + hydrogen atom, [H] | 107.0 |
| C-H | [CH2]C(C)(C)CC(=O)C=CCNC(C)=O + hydrogen atom, [H] | 102.5 |
| C-H | [CH2]C(=O)NCC=CC(=O)CC(C)(C)C + hydrogen atom, [H] | 98.4 |
| C-N | acetyl radical, C[C]=O + CC(C)(C)CC(=O)C=CC[NH] | 96.0 |
| C-C | [CH]=CCNC(C)=O + CC(C)(C)C[C]=O | 95.2 |
| C-C | [CH2]NC(C)=O + [CH]=CC(=O)CC(C)(C)C | 94.4 |
| C-H | CC(=O)NCC=CC(=O)[CH]C(C)(C)C + hydrogen atom, [H] | 91.4 |
| C-C | methyl radical, [CH3] + CC(C)(C)CC(=O)C=CCN[C]=O | 88.4 |
| C-C | C[C](C)CC(=O)C=CCNC(C)=O + methyl radical, [CH3] | 87.2 |
| C-C | CC(=O)NCC=C[C]=O + [CH2]C(C)(C)C | 83.3 |
| C-C | [CH2]C(=O)C=CCNC(C)=O + tert-butyl radical, C[C](C)C | 80.3 |
| C-N | CC([NH])=O + [CH2]C=CC(=O)CC(C)(C)C | 77.6 |
| C-H | CC(=O)N[CH]C=CC(=O)CC(C)(C)C + hydrogen atom, [H] | 75.7 |

### CC(=O)NCC=CC(=O)CC(C)C

| bond | radicals formed | enthalpy of homolysis (kcal/mol) |
| --- | --- | --- |
| C-H | CC(=O)NCC=[C]C(=O)CC(C)C + hydrogen atom, [H] | 108.8 |
| N-H | CC(=O)[N]CC=CC(=O)CC(C)C + hydrogen atom, [H] | 108.1 |
| C-H | CC(=O)NC[C]=CC(=O)CC(C)C + hydrogen atom, [H] | 107.1 |
| C-H | [CH2]C(C)CC(=O)C=CCNC(C)=O + hydrogen atom, [H] | 102.0 |
| C-H | [CH2]C(=O)NCC=CC(=O)CC(C)C + hydrogen atom, [H] | 98.8 |
| C-H | C[C](C)CC(=O)C=CCNC(C)=O + hydrogen atom, [H] | 98.1 |
| C-N | acetyl radical, C[C]=O + CC(C)CC(=O)C=CC[NH] | 97.5 |
| C-C | [CH]=CCNC(C)=O + CC(C)C[C]=O | 96.5 |
| C-C | [CH2]NC(C)=O + [CH]=CC(=O)CC(C)C | 94.6 |
| C-H | CC(=O)NCC=CC(=O)[CH]C(C)C + hydrogen atom, [H] | 91.2 |
| C-C | methyl radical, [CH3] + CC(C)CC(=O)C=CCN[C]=O | 88.4 |
| C-C | C[CH]CC(=O)C=CCNC(C)=O + methyl radical, [CH3] | 88.4 |
| C-C | CC(=O)NCC=C[C]=O + [CH2]C(C)C | 84.2 |
| C-C | [CH2]C(=O)C=CCNC(C)=O + isopropyl radical, C[CH]C | 82.6 |
| C-N | CC([NH])=O + [CH2]C=CC(=O)CC(C)C | 78.0 |
| C-H | CC(=O)N[CH]C=CC(=O)CC(C)C + hydrogen atom, [H] | 76.8 |